## Geometry, computed (gas phase, Å, at the energy minimum)

### CS/C=C\c1nc(C=O)no1, C6H6N2O2S

17
CS/C=C\c1nc(C=O)no1 C6H6N2O2S
H 2.766 -2.550 1.387
C -0.138 -1.061 -1.235
N -1.755 2.024 -1.898
C -1.253 2.204 -0.704
H 2.226 -1.973 2.971
H -2.055 4.224 -0.605
O -1.040 3.746 1.079
C 1.896 -2.300 1.988
C -1.468 3.501 -0.020
H -0.334 -1.617 -2.139
H 1.249 -3.165 2.103
H 0.930 -2.641 -0.383
N -0.560 1.140 -0.196
C 0.573 -1.629 -0.240
S 0.993 -0.910 1.272
C -0.662 0.273 -1.162
O -1.367 0.732 -2.219

Rotational constants (GHz): 1.728, 0.564, 0.426

### CS/C=C/n1c(F)nnc1CN(C)c1nsc(CBr)n1, C10H12BrFN6S2

32
CS/C=C/n1c(F)nnc1CN(C)c1nsc(CBr)n1 C10H12BrFN6S2
H 0.304 -1.401 -1.925
S -2.784 1.080 1.337
H -4.204 -1.208 2.468
H 0.918 -1.789 2.873
H 1.170 -1.136 4.502
Br -2.119 -2.418 3.042
C -1.670 0.310 -0.649
N 3.292 1.156 -2.717
C -0.591 -0.994 -2.403
C -2.786 -0.587 0.984
H -1.398 -1.709 -2.299
F 4.143 0.940 -0.580
H -0.376 -0.832 -3.458
H -0.677 2.320 -1.742
N 1.874 1.197 -1.010
H -0.514 1.618 -3.357
C 3.163 1.085 -1.437
N 2.000 1.318 -3.210
H 2.559 -1.331 3.420
C -0.301 1.465 -2.299
N -0.986 0.278 -1.823
H 0.415 1.729 0.403
C 1.869 0.476 1.301
N -1.908 1.447 -0.006
C 1.183 1.350 -2.193
S 1.218 0.604 2.915
H 2.760 -0.125 1.169
C 1.328 1.160 0.291
N -2.147 -0.865 -0.122
C -3.426 -1.619 1.835
H -3.808 -2.430 1.225
C 1.500 -1.089 3.467

Rotational constants (GHz): 0.357, 0.150, 0.123

### CSCC(=O)[C@H]1CC[C@](NN)(O[C@H]2CCC[C@H]([Si](C)(C)C)CC2)C1, C18H36N2O2SSi

60
CSCC(=O)[C@H]1CC[C@](NN)(O[C@H]2CCC[C@H]([Si](C)(C)C)CC2)C1 C18H36N2O2SSi
C 0.350 -1.531 -1.687
H -6.085 -0.342 3.234
H 1.583 -3.433 1.138
C 2.544 -3.586 0.647
H -0.194 -2.281 0.270
H 1.545 3.384 -2.087
C 1.204 -4.822 -1.797
H -1.895 4.238 -0.769
H 2.916 -4.568 0.945
H -0.995 3.708 1.662
H -3.682 2.967 0.063
O -0.048 1.549 -0.740
C -2.785 1.312 3.616
H 4.828 -3.106 -1.614
C 2.129 0.690 -1.328
C -0.405 2.805 -0.195
C 2.785 -0.689 -1.365
C 0.691 -0.350 0.559
H 0.224 -4.692 -1.334
C -1.725 3.166 -0.884
C 1.113 0.913 -0.186
H 1.611 0.869 -2.271
H 1.591 -0.845 0.926
N 1.001 4.127 -1.671
H 0.149 4.208 -2.218
C -2.797 2.364 -0.128
S -3.739 -0.200 3.329
H -5.592 0.862 4.441
N 0.703 3.728 -0.337
H -1.698 2.928 -1.945
H 1.567 1.598 0.531
H -3.099 1.484 -0.693
H 2.906 1.453 -1.248
H 3.650 -0.644 -2.030
H 4.080 -3.846 -3.029
H 2.002 -1.903 -2.941
C 4.104 -3.856 -1.938
H 3.194 -0.910 -0.376
O -3.780 3.140 2.481
C 1.851 -1.826 -1.855
H -3.111 1.798 4.533
C -2.983 2.227 2.431
H -1.937 0.861 1.187
C -0.150 -1.327 -0.260
H 0.130 -0.054 1.449
H -1.746 0.995 3.705
H -0.220 -2.344 -2.145
C -5.403 0.479 3.441
H 0.530 4.567 0.199
H 1.563 -5.820 -1.539
H -1.176 -0.958 -0.314
H 4.475 -4.832 -1.620
H 3.243 -2.843 1.035
C -0.822 2.700 1.274
H -0.065 2.222 1.894
H -5.555 1.270 2.710
H 0.099 -0.635 -2.259
H 1.069 -4.786 -2.879
Si 2.409 -3.512 -1.222
C -2.152 1.929 1.204

Rotational constants (GHz): 0.274, 0.110, 0.086

### CSCC(=O)[C@H]1CC[C@](NN)(O[C@H]2CCC[C@@H]([Si](C)(C)C)CC2)C1, C18H36N2O2SSi

60
CSCC(=O)[C@H]1CC[C@](NN)(O[C@H]2CCC[C@@H]([Si](C)(C)C)CC2)C1 C18H36N2O2SSi
H 2.504 4.868 1.139
C 1.094 1.837 1.170
H -2.929 -3.759 -2.279
C 0.931 -0.541 0.750
H -0.624 -1.011 2.139
H 3.063 2.526 1.562
H -1.320 6.513 -3.349
C 1.310 -1.842 -1.406
C -3.223 -4.182 0.976
C 0.040 4.463 -0.778
H -0.881 6.400 -0.749
H -0.911 1.543 1.086
H -3.918 -5.023 0.959
H 0.045 -3.389 -2.141
O -0.969 3.897 -1.142
H -0.474 -5.958 1.315
H 2.095 -2.073 -2.129
H 2.652 -0.448 -0.486
Si -1.792 -4.484 -0.192
C -0.613 -3.014 -0.108
C -0.886 -6.042 0.308
H -1.239 2.295 3.334
H 2.009 1.737 -0.765
N -0.383 1.857 3.029
H 2.529 -1.956 0.392
C 1.291 3.741 -0.325
H 0.983 -1.516 2.631
H -1.231 -2.127 -0.312
H -0.429 0.865 3.234
C 2.047 2.834 1.809
H 0.674 -1.085 -1.878
C 0.117 5.973 -0.825
H 0.144 -0.128 0.111
H 0.912 -3.489 1.320
H -0.595 4.894 -3.458
C 1.948 -1.217 -0.167
H -3.232 -5.463 -1.948
C 1.140 2.215 -0.315
H -1.691 -4.964 -2.636
H 2.080 4.047 -1.015
H -0.659 -3.346 2.051
H 0.834 4.598 1.635
S 0.886 6.474 -2.386
C 0.301 -1.473 1.779
H -0.035 6.195 -4.531
C -0.402 5.961 -3.535
C 1.686 4.149 1.125
H -0.062 -6.257 -0.374
H -3.779 -3.289 0.686
C -2.468 -4.684 -1.925
H 0.757 6.373 -0.040
H -2.893 -4.049 2.007
N -0.253 2.092 1.631
C -0.004 -2.893 1.302
C 0.484 -3.107 -1.180
O 1.556 0.526 1.468
H -1.558 -6.902 0.296
H 1.158 -3.925 -0.901
H 1.934 2.859 2.889
H 0.249 1.908 -0.862

Rotational constants (GHz): 0.359, 0.079, 0.073

### CSCC(=O)[C@H]1CC[C@@](NN)(O[C@H]2CCC[C@H]([Si](C)(C)C)CC2)C1, C18H36N2O2SSi

60
CSCC(=O)[C@H]1CC[C@@](NN)(O[C@H]2CCC[C@H]([Si](C)(C)C)CC2)C1 C18H36N2O2SSi
H -0.386 1.801 -3.132
O 0.969 1.013 -5.816
N -2.441 -0.743 -1.186
H -1.910 1.183 1.128
H 2.502 -0.493 6.061
C -0.310 -0.139 -4.139
C 0.102 0.848 0.543
C -0.928 1.242 1.600
H -1.216 1.768 -6.874
H 1.490 2.511 2.650
H 0.628 -0.468 -7.874
H -0.211 -2.785 3.693
H -2.959 -1.600 -1.316
N -1.074 -1.018 -1.469
H -2.275 -1.077 5.254
S -1.706 -0.562 -7.255
C -1.358 0.896 -6.238
H 1.413 -1.127 7.290
C 1.660 0.417 3.064
H 0.233 -0.239 0.606
C -0.322 -0.455 -8.403
H 1.511 -2.604 4.035
H 1.383 2.519 0.289
C 1.941 1.636 2.175
H -0.391 -1.326 -9.049
H -1.920 0.911 -3.032
H 1.839 -0.473 -4.164
C -0.113 0.627 -5.425
C 0.512 -2.526 4.468
C -1.495 -0.763 5.949
H 1.514 -0.970 -1.436
C -0.911 0.328 2.826
H -0.395 0.448 -9.004
H 1.724 0.655 -2.092
C -0.838 0.812 -3.045
H -1.536 -1.427 6.814
Si 0.200 -0.814 5.158
C 1.459 1.523 0.728
C 0.979 -0.762 -3.564
O -0.420 1.181 -0.743
H -2.231 1.031 -5.601
H 2.440 0.368 3.828
H -0.791 2.286 1.893
H -1.059 -0.910 -4.319
H 0.222 1.443 4.254
C 1.488 -0.426 6.457
H 0.434 -3.278 5.255
C 0.293 0.460 3.767
H 1.352 0.580 6.859
H 1.756 -0.505 2.481
H -2.565 -0.429 -0.230
C 1.097 -0.235 -2.126
H -1.740 0.244 6.293
H -0.983 -0.708 2.469
H 0.901 -1.847 -3.577
H -0.627 -1.524 -0.712
C -0.326 0.187 -1.757
H 2.199 0.977 0.141
H -1.820 0.509 3.403
H 3.015 1.827 2.153

Rotational constants (GHz): 0.592, 0.064, 0.062

### CSCC(=O)[C@H]1CNCC[C@@H]1SC, C9H17NOS2

30
CSCC(=O)[C@H]1CNCC[C@@H]1SC C9H17NOS2
C -3.267 0.966 -1.730
C 0.256 0.205 0.240
H 1.517 -1.163 -0.825
H 1.933 1.847 -2.875
S 0.798 -0.650 3.415
H -2.945 1.602 -2.551
H 1.305 0.206 -2.895
H 2.525 1.567 -0.628
H -0.569 1.815 -2.712
H 0.161 2.541 -1.285
C 1.423 1.097 -2.271
H 2.296 -0.424 0.574
H -1.223 0.245 2.591
H 0.376 1.069 0.901
H -4.275 1.254 -1.440
H -3.271 -0.076 -2.041
H 0.611 -3.039 3.644
C 1.339 -2.357 3.212
C 0.050 1.605 -1.838
H 2.282 -2.449 3.746
C -0.734 -0.718 2.453
C 1.641 -0.228 -0.275
H -0.851 -0.331 -1.500
H 1.492 -2.602 2.163
C -0.640 0.586 -0.941
H -1.374 -1.522 2.812
N 2.282 0.735 -1.152
O -0.535 -2.026 0.483
S -2.222 1.185 -0.281
C -0.382 -0.941 1.006

Rotational constants (GHz): 0.847, 0.421, 0.324